**Enthalpies of isomers of C11H23N3S (computed, isolated molecules, 298.15 K, ±1 kJ/mol)**

| isomer | ΔH relative to the lowest isomer listed (kJ/mol) |
| --- | --- |
| CN(C)CN1CCC[C@@H]2SCCCN[C@H]21 | 0 |
| CN(C)CN1CCC[C@@H]2SCCCN[C@@H]21 | 6 |